## Conformers, calculated (gas phase, atoms numbered as in the SMILES, hydrogens last, from a machine-learned potential, ±0.1 kcal/mol)

### C=C(/C=C\Br)c1ccc(C)cc1

conformer: shape | energy above the lowest (kcal/mol)
1: C1-C2-C3-C4 48°; C1-C2-C6-C7 -148° | 0.00
2: C1-C2-C3-C4 -149°; C1-C2-C6-C7 -133° | 0.39

### CC(=O)C/C=N/CC1CC1

1: C1-C2-C4-C5 -83°; C2-C4-C5-N6 102°; C5-N6-C7-C8 115°; N6-C7-C8-C9 -153° | 0.00
2: C1-C2-C4-C5 170°; C2-C4-C5-N6 -122°; C5-N6-C7-C8 -113°; N6-C7-C8-C9 82° | 0.28
3: C1-C2-C4-C5 -89°; C2-C4-C5-N6 109°; C5-N6-C7-C8 -114°; N6-C7-C8-C9 154° | 0.42
4: C1-C2-C4-C5 166°; C2-C4-C5-N6 -131°; C5-N6-C7-C8 115°; N6-C7-C8-C9 -155° | 0.44

### CC(=O)C/C=N\CC1CC1

1: C1-C2-C4-C5 52°; C2-C4-C5-N6 77°; C5-N6-C7-C8 -124°; N6-C7-C8-C9 90° | 0.00
2: C1-C2-C4-C5 -77°; C2-C4-C5-N6 111°; C5-N6-C7-C8 -180°; N6-C7-C8-C9 -36° | 0.68
3: C1-C2-C4-C5 77°; C2-C4-C5-N6 -101°; C5-N6-C7-C8 -119°; N6-C7-C8-C9 87° | 0.74
4: C1-C2-C4-C5 -80°; C2-C4-C5-N6 112°; C5-N6-C7-C8 89°; N6-C7-C8-C9 80° | 1.08

### O[C@H](/C=C/c1ccccc1)C(F)F

1: H14-O1-C2-C3 -178°; O1-C2-C3-C4 -1°; C3-C4-C5-C6 -170°; O1-C2-C11-F12 -59° | 0.00
2: H14-O1-C2-C3 57°; O1-C2-C3-C4 12°; C3-C4-C5-C6 14°; O1-C2-C11-F12 -176° | 0.71
3: H14-O1-C2-C3 55°; O1-C2-C3-C4 115°; C3-C4-C5-C6 -10°; O1-C2-C11-F12 -175° | 1.40
4: H14-O1-C2-C3 170°; O1-C2-C3-C4 127°; C3-C4-C5-C6 176°; O1-C2-C11-F12 63° | 1.42
5: H14-O1-C2-C3 -66°; O1-C2-C3-C4 -10°; C3-C4-C5-C6 -173°; O1-C2-C11-F12 -67° | 1.70

### O/N=C/c1[nH]c(S)nc1O[C@H]1NCCS1

1: H16-O1-N2-C3 179°; N2-C3-C4-N5 -1°; N5-C6-S7-H19 -172°; N8-C9-O10-C11 -16°; C9-O10-C11-N12 75° | 0.00
2: H16-O1-N2-C3 -180°; N2-C3-C4-N5 -1°; N5-C6-S7-H19 -174°; N8-C9-O10-C11 -17°; C9-O10-C11-N12 179° | 0.20
3: H16-O1-N2-C3 -180°; N2-C3-C4-N5 0°; N5-C6-S7-H19 -175°; N8-C9-O10-C11 33°; C9-O10-C11-N12 72° | 1.09
4: H16-O1-N2-C3 180°; N2-C3-C4-N5 1°; N5-C6-S7-H19 -144°; N8-C9-O10-C11 55°; C9-O10-C11-N12 -72°; hydrogen bond N12-H···N8 2.13 Å | 1.51
5: H16-O1-N2-C3 180°; N2-C3-C4-N5 0°; N5-C6-S7-H19 -173°; N8-C9-O10-C11 -3°; C9-O10-C11-N12 171° | 1.85

### O/N=C\c1[nH]c(S)nc1O[C@H]1NCCS1

1: H16-O1-N2-C3 180°; N2-C3-C4-N5 0°; N5-C6-S7-H19 -178°; N8-C9-O10-C11 -16°; C9-O10-C11-N12 76°; hydrogen bond N5-H···O1 2.09 Å | 0.00
2: H16-O1-N2-C3 180°; N2-C3-C4-N5 0°; N5-C6-S7-H19 -174°; N8-C9-O10-C11 -15°; C9-O10-C11-N12 178°; hydrogen bond N5-H···O1 2.09 Å | 0.42
3: H16-O1-N2-C3 -180°; N2-C3-C4-N5 -1°; N5-C6-S7-H19 3°; N8-C9-O10-C11 -14°; C9-O10-C11-N12 74°; hydrogen bond N5-H···O1 2.08 Å | 0.92
4: H16-O1-N2-C3 180°; N2-C3-C4-N5 0°; N5-C6-S7-H19 177°; N8-C9-O10-C11 23°; C9-O10-C11-N12 75°; hydrogen bond N5-H···O1 2.10 Å | 1.24